# Conformers, calculated (gas phase, atoms numbered as in the SMILES, hydrogens last, machine-learned potential, ±0.004 eV)

## C#CCBC

conformer  shape             relative energy (eV)
1          C2-C3-B4-C5 1°    0.000
2          C2-C3-B4-C5 -1°   0.002
3          C2-C3-B4-C5 168°  0.040
4          C2-C3-B4-C5 95°   0.055
5          C2-C3-B4-C5 -62°  0.066

## C#CCBC(=C)C

conformer  shape                                 relative energy (eV)
1          C2-C3-B4-C5 -88°; C3-B4-C5-C6 -177°   0.000
2          C2-C3-B4-C5 -180°; C3-B4-C5-C6 -180°  0.010
3          C2-C3-B4-C5 101°; C3-B4-C5-C6 -2°     0.067
4          C2-C3-B4-C5 102°; C3-B4-C5-C6 -7°     0.067

## C#CCBCB(O)O

conformer  shape                                                                                    relative energy (eV)
1          C2-C3-B4-C5 -3°; C3-B4-C5-B6 83°; B4-C5-B6-O7 -72°; C5-B6-O7-H15 0°; C5-B6-O8-H16 -180°  0.000
2          C2-C3-B4-C5 1°; C3-B4-C5-B6 -83°; B4-C5-B6-O7 -106°; C5-B6-O7-H15 -2°; C5-B6-O8-H16 1°   0.091

## C#CCBCC

conformer  shape                               relative energy (eV)
1          C2-C3-B4-C5 0°; C3-B4-C5-C6 -180°   0.000
2          C2-C3-B4-C5 1°; C3-B4-C5-C6 84°     0.025
3          C2-C3-B4-C5 180°; C3-B4-C5-C6 0°    0.039
4          C2-C3-B4-C5 -1°; C3-B4-C5-C6 120°   0.042
5          C2-C3-B4-C5 154°; C3-B4-C5-C6 158°  0.051

## C#CCBCC(=C)C

conformer  shape                                                 relative energy (eV)
1          C2-C3-B4-C5 -4°; C3-B4-C5-C6 106°; B4-C5-C6-C7 -73°   0.000
2          C2-C3-B4-C5 -2°; C3-B4-C5-C6 -173°; B4-C5-C6-C7 108°  0.055
3          C2-C3-B4-C5 95°; C3-B4-C5-C6 106°; B4-C5-C6-C7 -76°   0.073
4          C2-C3-B4-C5 147°; C3-B4-C5-C6 -106°; B4-C5-C6-C7 72°  0.074
5          C2-C3-B4-C5 96°; C3-B4-C5-C6 87°; B4-C5-C6-C7 68°     0.090

## C#CCBCC(C)=O

conformer  shape                                                   relative energy (eV)
1          C2-C3-B4-C5 5°; C3-B4-C5-C6 160°; B4-C5-C6-C7 79°       0.000
2          C2-C3-B4-C5 91°; C3-B4-C5-C6 -149°; B4-C5-C6-C7 96°     0.031
3          C2-C3-B4-C5 -160°; C3-B4-C5-C6 -142°; B4-C5-C6-C7 -79°  0.044
4          C2-C3-B4-C5 92°; C3-B4-C5-C6 73°; B4-C5-C6-C7 102°      0.060